Proton affinities, calculated (gas phase, 298.15 K, ±2 kJ/mol)

CC(=O)NC1CNC(P(C)C)CC1S(=O)(=O)C(F)(F)c1nnno1:

| ion formed | atom | proton affinity (kJ/mol) |
| --- | --- | --- |
| CC(=O)NC1C[NH2+]C(P(C)C)CC1S(=O)(=O)C(F)(F)c1nnno1 | N | 962 |
| CC(=O)NC1CNC([PH+](C)C)CC1S(=O)(=O)C(F)(F)c1nnno1 | P | 947 |
| CC(=[OH+])NC1CNC(P(C)C)CC1S(=O)(=O)C(F)(F)c1nnno1 | O | 901 |
| CC(=O)NC1CNC(P(C)C)CC1S(=O)(=O)C(F)(F)c1n[nH+]no1 | N | 794 |
| CC(=O)NC1CNC(P(C)C)CC1S(=O)(=O)C(F)(F)c1nn[nH+]o1 | N | 741 |

CC(=O)NC1CNC1:

| ion formed | atom | proton affinity (kJ/mol) |
| --- | --- | --- |
| CC(=O)NC1C[NH2+]C1 | N | 987 |

CC(=O)NC1CNCS1:

| ion formed | atom | proton affinity (kJ/mol) |
| --- | --- | --- |
| CC(=O)NC1C[NH2+]CS1 | N | 953 |
| CC(=[OH+])NC1CNCS1 | O | 897 |
| CC(=O)NC1CNC[SH+]1 | S | 867 |

CC(=O)NC1CSC1:

| ion formed | atom | proton affinity (kJ/mol) |
| --- | --- | --- |
| CC(=[OH+])NC1CSC1 | O | 907 |
| CC(=O)NC1C[SH+]C1 | S | 862 |

CC(=O)NC1CSCC1Br:

| ion formed | atom | proton affinity (kJ/mol) |
| --- | --- | --- |
| CC(=[OH+])NC1CSCC1Br | O | 883 |

CC(=O)NC1CSCCC2(N(N)C=O)COCSC12:

| ion formed | atom | proton affinity (kJ/mol) |
| --- | --- | --- |
| CC(=O)NC1CSCCC2(N([NH3+])C=O)COCSC12 | N | 949 |
| CC(=[OH+])NC1CSCCC2(N(N)C=O)COCSC12 | O | 934 |
| CC(=O)NC1CSCCC2(N(N)C=[OH+])COCSC12 | O | 914 |
| CC(=O)NC1C[SH+]CCC2(N(N)C=O)COCSC12 | S | 860 |
| CC(=O)NC1CSCCC2(N(N)C=O)COC[SH+]C12 | S | 853 |

CC(=O)NC1Cc2c(C(F)F)c[nH]c21:

| ion formed | atom | proton affinity (kJ/mol) |
| --- | --- | --- |
| CC(=[OH+])NC1Cc2c(C(F)F)c[nH]c21 | O | 904 |